**Reaction energies, calculated (isolated molecules, 298.15 K, from a machine-learned potential, ±3 kJ/mol)**

| reaction | ΔH (kJ/mol) |
| --- | --- |
| C=CCPc1ccncc1 + O[N+](=O)[O-] (nitric acid) -> C=CCPc1ccncc1[N+](=O)[O-] + O (water) | -120.0 |
| C=CCPc1ccncc1 + C=CC=C (1,3-butadiene) -> C1=CCC(CPc2ccncc2)CC1 | -163.0 |